Tautomers (computed, gas phase, 298.15 K, machine-learned potential, ±3 kJ/mol)

| tautomer A | tautomer B | ΔH (A to B) (kJ/mol) | ΔG (A to B) (kJ/mol) |
| --- | --- | --- | --- |
| O=[N+]([O-])c1cccc(NC(O)=CC(F)(F)F)c1 | O=C(CC(F)(F)F)Nc1cccc([N+](=O)[O-])c1 | -85.8 | -86.2 |
| O=[N+]([O-])c1cccc(N=C(O)CC(F)(F)F)c1 | O=C(CC(F)(F)F)Nc1cccc([N+](=O)[O-])c1 | -45.8 | -46.6 |
| OC(=CC(F)(F)F)Nc1ccccc1 | O=C(CC(F)(F)F)Nc1ccccc1 | -83.9 | -83.6 |
| OC(CC(F)(F)F)=Nc1ccccc1 | O=C(CC(F)(F)F)Nc1ccccc1 | -46.6 | -46.6 |
| OC(=CC1CC1)Nc1cccc(Br)c1 | O=C(CC1CC1)Nc1cccc(Br)c1 | -95.6 | -95.9 |
| OC(CC1CC1)=Nc1cccc(Br)c1 | O=C(CC1CC1)Nc1cccc(Br)c1 | -49.0 | -48.9 |
| OC(CC1CC1)=Nc1cccc(C2CC2)c1 | O=C(CC1CC1)Nc1cccc(C2CC2)c1 | -44.8 | -45.7 |
| OC(=CC1CC1)Nc1cccc(C2CC2)c1 | O=C(CC1CC1)Nc1cccc(C2CC2)c1 | -96.7 | -96.7 |